Calculated conformers (isolated molecules, atoms numbered as in the SMILES, hydrogens last, machine-learned potential, ±0.004 eV):

O=C(O)[C@H]1COCC[C@@H]2COCN[C@H]21:

conformer	shape	energy above the lowest (eV)
1	O1-C2-O3-H15 -173°; O1-C2-C4-C5 4°; C8 on C9 equatorial; C4 on C14 equatorial; hydrogen bond O3-H···N13 1.82 Å	0.000
2	O1-C2-O3-H15 0°; O1-C2-C4-C5 -109°; hydrogen bond N13-H···O1 2.23 Å	0.124
3	O1-C2-O3-H15 180°; O1-C2-C4-C5 15°; C8 on C9 equatorial; C4 on C14 equatorial; hydrogen bond O3-H···N13 1.79 Å	0.142
4	O1-C2-O3-H15 -3°; O1-C2-C4-C5 -51°; C8 on C9 equatorial; C4 on C14 equatorial	0.188
5	O1-C2-O3-H15 0°; O1-C2-C4-C5 -163°; C8 on C9 equatorial; C4 on C14 equatorial; hydrogen bond N13-H···O1 2.10 Å	0.221

O=C(O)[C@H]1COCC[C@@H]2COCN[C@@H]21:

conformer	shape	energy above the lowest (eV)
1	O1-C2-O3-H15 -178°; O1-C2-C4-C5 12°; C8 on C9 axial; C4 on C14 equatorial; hydrogen bond O3-H···N13 1.78 Å	0.000
2	O1-C2-O3-H15 2°; O1-C2-C4-C5 -123°; C8 on C9 axial; C4 on C14 equatorial	0.024
3	O1-C2-O3-H15 0°; O1-C2-C4-C5 -13°; C8 on C9 axial; C4 on C14 equatorial	0.043
4	O1-C2-O3-H15 -179°; O1-C2-C4-C5 148°; C8 on C9 axial; C4 on C14 equatorial; hydrogen bond O3-H···O6 1.71 Å	0.047
5	O1-C2-O3-H15 -1°; O1-C2-C4-C5 -69°; C8 on C9 axial; C4 on C14 equatorial	0.058

C[C@H](COC(=O)c1cc[nH]c1)c1ccncc1:

conformer	shape	energy above the lowest (eV)
1	C1-C2-C3-O4 -179°; C2-C3-O4-C5 -78°; C3-O4-C5-O6 -6°; O4-C5-C7-C8 177°; C1-C2-C12-C13 43°	0.000
2	C1-C2-C3-O4 179°; C2-C3-O4-C5 -80°; C3-O4-C5-O6 -2°; O4-C5-C7-C8 -3°; C1-C2-C12-C13 -131°	0.010
3	C1-C2-C3-O4 60°; C2-C3-O4-C5 82°; C3-O4-C5-O6 1°; O4-C5-C7-C8 -180°; C1-C2-C12-C13 35°	0.019
4	C1-C2-C3-O4 177°; C2-C3-O4-C5 176°; C3-O4-C5-O6 2°; O4-C5-C7-C8 2°; C1-C2-C12-C13 -122°	0.030
5	C1-C2-C3-O4 179°; C2-C3-O4-C5 113°; C3-O4-C5-O6 5°; O4-C5-C7-C8 -1°; C1-C2-C12-C13 63°	0.036

C=C[C@H](C#N)CC1CCC1:

conformer	shape	energy above the lowest (eV)
1	C1-C2-C3-C4 4°; C2-C3-C6-C7 -174°; C3-C6-C7-C8 66°	0.000
2	C1-C2-C3-C4 3°; C2-C3-C6-C7 61°; C3-C6-C7-C8 179°	0.025
3	C1-C2-C3-C4 -123°; C2-C3-C6-C7 -178°; C3-C6-C7-C8 66°	0.027
4	C1-C2-C3-C4 0°; C2-C3-C6-C7 65°; C3-C6-C7-C8 179°	0.031
5	C1-C2-C3-C4 -124°; C2-C3-C6-C7 -65°; C3-C6-C7-C8 -170°	0.037

O=C1C=CC(=O)C([C@H]2CO2)=C1:

conformer	shape	energy above the lowest (eV)
1	C5-C7-C8-C9 114°	0.000
2	C5-C7-C8-C9 -156°	0.131

17
O=C1C=CC(=O)C([C@H]2CO2)=C1 conformer 1, 0.000 eV
O -0.978 2.610 -1.731
C -0.582 1.493 -1.445
C -0.014 0.602 -2.482
C 0.423 -0.626 -2.173
C 0.361 -1.134 -0.788
O 0.765 -2.250 -0.507
C -0.206 -0.242 0.256
C -0.245 -0.775 1.637
C 0.574 -0.166 2.692
O -0.830 0.080 2.612
C -0.650 0.984 -0.063
H 0.022 1.001 -3.486
H 0.842 -1.300 -2.907
H -0.495 -1.824 1.729
H 0.888 -0.771 3.532
H 1.199 0.680 2.437
H -1.076 1.639 0.685

17
O=C1C=CC(=O)C([C@H]2CO2)=C1 conformer 2, 0.131 eV
O -0.083 1.517 2.853
C -0.214 0.645 2.012
C -0.630 -0.723 2.385
C -0.797 -1.669 1.452
C -0.579 -1.382 0.020
O -0.795 -2.227 -0.830
C -0.106 -0.021 -0.360
C 0.172 0.189 -1.803
C 1.091 1.222 -2.271
O 1.502 -0.145 -2.219
C 0.041 0.922 0.583
H -0.795 -0.902 3.438
H -1.109 -2.676 1.689
H -0.594 -0.176 -2.476
H 0.962 1.623 -3.267
H 1.583 1.871 -1.558
H 0.351 1.932 0.351

O=S(=O)(c1ncn[nH]1)[C@H]1CCC[C@H]2NCC[C@@]23CCCC[C@H]13:

conformer	shape	energy above the lowest (eV)
1	O1-S2-C4-N5 -162°; O1-S2-C9-C10 -82°; C16 on C17 axial; C13 on C17 equatorial; C9 on C22 equatorial	0.000
2	O1-S2-C4-N5 169°; O1-S2-C9-C10 -62°; C16 on C17 axial; C13 on C17 equatorial; C9 on C22 equatorial	0.001
3	O1-S2-C4-N5 -164°; O1-S2-C9-C10 -76°; C16 on C17 axial; C13 on C17 equatorial; C9 on C22 equatorial	0.003
4	O1-S2-C4-N5 63°; O1-S2-C9-C10 178°; C16 on C17 axial; C13 on C17 equatorial; C9 on C22 equatorial	0.030
5	O1-S2-C4-N5 49°; O1-S2-C9-C10 -52°; C16 on C17 axial; C13 on C17 equatorial; C9 on C22 equatorial	0.050